Bond lengths and angles, calculated (isolated molecules, atoms numbered as in the SMILES, hydrogens last):

**CC#C/C(C)=C\CC**

bond	length (Å)
C1-C2	1.459
C2#C3	1.209
C3-C4	1.433
C4-C5	1.504
C4=C6	1.343
C6-C7	1.494
C7-C8	1.528
C1-H9	1.089
C1-H10	1.089
C1-H11	1.088
C5-H12	1.088
C5-H13	1.090
C5-H14	1.090
C6-H15	1.086
C7-H16	1.093
C7-H17	1.090
C8-H18	1.090
C8-H19	1.089
C8-H20	1.089

angle	value (degrees)
C1-C2-C3	179.2
C2-C3-C4	177.3
C3-C4-C5	116.0
C3-C4-C6	121.6
C5-C4-C6	122.4
C4-C6-C7	125.7
C6-C7-C8	111.7

**COC(=O)c1ccc2ccc(SC)cc2n1**

bond	length (Å)
C1-O2	1.431
O2-C3	1.331
C3=O4	1.208
C3-C5	1.501
C5:C6	1.412
C6:C7	1.369
C7:C8	1.410
C8:C9	1.418
C9:C10	1.365
C10:C11	1.424
C11-S12	1.752
S12-C13	1.794
C11:C14	1.373
C14:C15	1.418
C15:N16	1.359
N16:C5	1.315
C15:C8	1.416
C1-H17	1.087
C1-H18	1.083
C1-H19	1.087
C6-H20	1.079
C7-H21	1.082
C9-H22	1.082
C10-H23	1.082
C13-H24	1.088
C13-H25	1.088
C13-H26	1.087
C14-H27	1.079

angle	value (degrees)
C1-O2-C3	114.0
O2-C3-O4	124.1
O2-C3-C5	113.3
O4-C3-C5	122.6
C3-C5-C6	117.1
C3-C5-N16	118.4
C6-C5-N16	124.5
C5-C6-C7	118.3
C6-C7-C8	119.3
C7-C8-C9	123.3
C7-C8-C15	118.0
C9-C8-C15	118.7
C8-C9-C10	120.6
C9-C10-C11	120.7

**O=C(Nc1csc(OC(F)(F)F)c1)N[C@@H]1CC[C@@H]2CCCO[C@H]2C1**

bond	length (Å)
O1=C2	1.216
C2-N3	1.380
N3-C4	1.398
C4:C5	1.369
C5:S6	1.717
S6:C7	1.712
C7-O8	1.381
O8-C9	1.356
C9-F10	1.318
C9-F11	1.332
C9-F12	1.328
C7:C13	1.358
C2-N14	1.373
N14-C15	1.461
C15-C16	1.526
C16-C17	1.527
C17-C18	1.524
C18-C19	1.523
C19-C20	1.525
C20-C21	1.519
C21-O22	1.418
O22-C23	1.416
C23-C24	1.515
C13:C4	1.428
C24-C15	1.531
C23-C18	1.525
N3-H25	1.004
C5-H26	1.073
C13-H27	1.079
N14-H28	1.005
C15-H29	1.088
C16-H30	1.092
C16-H31	1.090
C17-H32	1.097
C17-H33	1.092
C18-H34	1.097
C19-H35	1.096
C19-H36	1.092
C20-H37	1.092
C20-H38	1.091
C21-H39	1.099
C21-H40	1.088
C23-H41	1.105
C24-H42	1.093
C24-H43	1.089

angle	value (degrees)
O1-C2-N3	123.0
O1-C2-N14	123.3
N3-C2-N14	113.6
C2-N3-C4	124.8
N3-C4-C5	127.2
N3-C4-C13	119.9
C5-C4-C13	112.9
C4-C5-S6	111.6
C5-S6-C7	91.1
S6-C7-O8	120.1
S6-C7-C13	113.3
O8-C7-C13	126.5
C7-O8-C9	115.8
O8-C9-F10	107.3

**O=C(Nc1csc(OC(F)(F)F)c1)N[C@@H]1CC[C@H]2CCCO[C@@H]2C1**

bond	length (Å)
O1=C2	1.216
C2-N3	1.379
N3-C4	1.398
C4:C5	1.369
C5:S6	1.717
S6:C7	1.713
C7-O8	1.381
O8-C9	1.356
C9-F10	1.329
C9-F11	1.318
C9-F12	1.331
C7:C13	1.358
C2-N14	1.375
N14-C15	1.456
C15-C16	1.523
C16-C17	1.526
C17-C18	1.524
C18-C19	1.523
C19-C20	1.525
C20-C21	1.519
C21-O22	1.418
O22-C23	1.416
C23-C24	1.514
C13:C4	1.427
C24-C15	1.527
C23-C18	1.525
N3-H25	1.004
C5-H26	1.073
C13-H27	1.079
N14-H28	1.007
C15-H29	1.091
C16-H30	1.096
C16-H31	1.090
C17-H32	1.095
C17-H33	1.091
C18-H34	1.097
C19-H35	1.092
C19-H36	1.095
C20-H37	1.091
C20-H38	1.092
C21-H39	1.098
C21-H40	1.088
C23-H41	1.103
C24-H42	1.090
C24-H43	1.095

angle	value (degrees)
O1-C2-N3	123.1
O1-C2-N14	123.4
N3-C2-N14	113.5
C2-N3-C4	124.9
N3-C4-C5	127.3
N3-C4-C13	119.8
C5-C4-C13	112.9
C4-C5-S6	111.6
C5-S6-C7	91.1
S6-C7-O8	120.6
S6-C7-C13	113.3
O8-C7-C13	126.0
C7-O8-C9	115.9
O8-C9-F10	112.3